Reaction energies, computed (gas phase, 298.15 K, ±3 kJ/mol)

| reaction | ΔH (kJ/mol) | ΔG (kJ/mol) |
| --- | --- | --- |
| CN(C)c1nc(C#N)ccc1Cl + Cl ⇌ CN(C)c1cccc(C#N)n1 + ClCl | 101 | 96 |
| CN(C)c1cc([N+](=O)[O-])cc(C(C)(C)C)n1 + O ⇌ CN(C)c1cccc(C(C)(C)C)n1 + O[N+](=O)[O-] | 131 | 125 |